Effects of one substituent (calculated, gas phase, 298.15 K, ±1.9 kJ/mol)

Bond dissociation enthalpy:

{"substituent": "dimethylamino", "molecule": "CN(C)c1cccc(OCCO)c1", "product": "CN(C)c1cccc(O[CH]CO)c1 + [H]", "bond_dissociation_enthalpy_kj_per_mol": 406}
{"substituent": "methyl", "molecule": "Cc1cccc(OCCO)c1", "product": "Cc1cccc(O[CH]CO)c1 + [H]", "bond_dissociation_enthalpy_kj_per_mol": 406}
{"substituent": "tert-butyl", "molecule": "CC(C)(C)c1cccc(OCCO)c1", "product": "CC(C)(C)c1cccc(O[CH]CO)c1 + [H]", "bond_dissociation_enthalpy_kj_per_mol": 406}
{"substituent": "ethyl", "molecule": "CCc1cccc(OCCO)c1", "product": "CCc1cccc(O[CH]CO)c1 + [H]", "bond_dissociation_enthalpy_kj_per_mol": 406}
{"substituent": "isopropyl", "molecule": "CC(C)c1cccc(OCCO)c1", "product": "CC(C)c1cccc(O[CH]CO)c1 + [H]", "bond_dissociation_enthalpy_kj_per_mol": 406}
{"substituent": "H", "molecule": "OCCOc1ccccc1", "product": "OC[CH]Oc1ccccc1 + [H]", "bond_dissociation_enthalpy_kj_per_mol": 406}
{"substituent": "cyclopropyl", "molecule": "OCCOc1cccc(C2CC2)c1", "product": "OC[CH]Oc1cccc(C2CC2)c1 + [H]", "bond_dissociation_enthalpy_kj_per_mol": 406}
{"substituent": "amino", "molecule": "Nc1cccc(OCCO)c1", "product": "Nc1cccc(O[CH]CO)c1 + [H]", "bond_dissociation_enthalpy_kj_per_mol": 406}
{"substituent": "benzyl", "molecule": "OCCOc1cccc(Cc2ccccc2)c1", "product": "OC[CH]Oc1cccc(Cc2ccccc2)c1 + [H]", "bond_dissociation_enthalpy_kj_per_mol": 406}
{"substituent": "vinyl", "molecule": "C=Cc1cccc(OCCO)c1", "product": "C=Cc1cccc(O[CH]CO)c1 + [H]", "bond_dissociation_enthalpy_kj_per_mol": 406}
{"substituent": "phenyl", "molecule": "OCCOc1cccc(-c2ccccc2)c1", "product": "OC[CH]Oc1cccc(-c2ccccc2)c1 + [H]", "bond_dissociation_enthalpy_kj_per_mol": 406}
{"substituent": "acetamido", "molecule": "CC(=O)Nc1cccc(OCCO)c1", "product": "CC(=O)Nc1cccc(O[CH]CO)c1 + [H]", "bond_dissociation_enthalpy_kj_per_mol": 407}
{"substituent": "acetoxy", "molecule": "CC(=O)Oc1cccc(OCCO)c1", "product": "CC(=O)Oc1cccc(O[CH]CO)c1 + [H]", "bond_dissociation_enthalpy_kj_per_mol": 407}
{"substituent": "methoxy", "molecule": "COc1cccc(OCCO)c1", "product": "COc1cccc(O[CH]CO)c1 + [H]", "bond_dissociation_enthalpy_kj_per_mol": 407}
{"substituent": "mercapto", "molecule": "OCCOc1cccc(S)c1", "product": "OC[CH]Oc1cccc(S)c1 + [H]", "bond_dissociation_enthalpy_kj_per_mol": 407}
{"substituent": "aminomethyl", "molecule": "NCc1cccc(OCCO)c1", "product": "NCc1cccc(O[CH]CO)c1 + [H]", "bond_dissociation_enthalpy_kj_per_mol": 407}
{"substituent": "ethynyl", "molecule": "C#Cc1cccc(OCCO)c1", "product": "C#Cc1cccc(O[CH]CO)c1 + [H]", "bond_dissociation_enthalpy_kj_per_mol": 408}
{"substituent": "fluoro", "molecule": "OCCOc1cccc(F)c1", "product": "OC[CH]Oc1cccc(F)c1 + [H]", "bond_dissociation_enthalpy_kj_per_mol": 408}
{"substituent": "bromo", "molecule": "OCCOc1cccc(Br)c1", "product": "OC[CH]Oc1cccc(Br)c1 + [H]", "bond_dissociation_enthalpy_kj_per_mol": 408}
{"substituent": "hydroxy", "molecule": "OCCOc1cccc(O)c1", "product": "OC[CH]Oc1cccc(O)c1 + [H]", "bond_dissociation_enthalpy_kj_per_mol": 408}
{"substituent": "hydroxymethyl", "molecule": "OCCOc1cccc(CO)c1", "product": "OC[CH]Oc1cccc(CO)c1 + [H]", "bond_dissociation_enthalpy_kj_per_mol": 408}
{"substituent": "chloro", "molecule": "OCCOc1cccc(Cl)c1", "product": "OC[CH]Oc1cccc(Cl)c1 + [H]", "bond_dissociation_enthalpy_kj_per_mol": 408}
{"substituent": "methoxycarbonyl", "molecule": "COC(=O)c1cccc(OCCO)c1", "product": "COC(=O)c1cccc(O[CH]CO)c1 + [H]", "bond_dissociation_enthalpy_kj_per_mol": 409}
{"substituent": "trifluoromethyl", "molecule": "OCCOc1cccc(C(F)(F)F)c1", "product": "OC[CH]Oc1cccc(C(F)(F)F)c1 + [H]", "bond_dissociation_enthalpy_kj_per_mol": 409}
{"substituent": "carbamoyl", "molecule": "NC(=O)c1cccc(OCCO)c1", "product": "NC(=O)c1cccc(O[CH]CO)c1 + [H]", "bond_dissociation_enthalpy_kj_per_mol": 409}
{"substituent": "cyano", "molecule": "N#Cc1cccc(OCCO)c1", "product": "N#Cc1cccc(O[CH]CO)c1 + [H]", "bond_dissociation_enthalpy_kj_per_mol": 409}
{"substituent": "formyl", "molecule": "O=Cc1cccc(OCCO)c1", "product": "O=Cc1cccc(O[CH]CO)c1 + [H]", "bond_dissociation_enthalpy_kj_per_mol": 409}
{"substituent": "carboxy", "molecule": "O=C(O)c1cccc(OCCO)c1", "product": "O=C(O)c1cccc(O[CH]CO)c1 + [H]", "bond_dissociation_enthalpy_kj_per_mol": 409}
{"substituent": "methylthio", "molecule": "CSc1cccc(OCCO)c1", "product": "CSc1cccc(O[CH]CO)c1 + [H]", "bond_dissociation_enthalpy_kj_per_mol": 410}
{"substituent": "methylsulfonyl", "molecule": "CS(=O)(=O)c1cccc(OCCO)c1", "product": "CS(=O)(=O)c1cccc(O[CH]CO)c1 + [H]", "bond_dissociation_enthalpy_kj_per_mol": 410}
{"substituent": "acetyl", "molecule": "CC(=O)c1cccc(OCCO)c1", "product": "CC(=O)c1cccc(O[CH]CO)c1 + [H]", "bond_dissociation_enthalpy_kj_per_mol": 410}
{"substituent": "nitro", "molecule": "O=[N+]([O-])c1cccc(OCCO)c1", "product": "O=[N+]([O-])c1cccc(O[CH]CO)c1 + [H]", "bond_dissociation_enthalpy_kj_per_mol": 411}

{"substituent": "vinyl", "molecule": "C=CCC(C)(C)O", "product": "C=C[CH]C(C)(C)O + [H]", "bond_dissociation_enthalpy_kj_per_mol": 370}
{"substituent": "phenyl", "molecule": "CC(C)(O)Cc1ccccc1", "product": "CC(C)(O)[CH]c1ccccc1 + [H]", "bond_dissociation_enthalpy_kj_per_mol": 381}
{"substituent": "ethynyl", "molecule": "C#CCC(C)(C)O", "product": "C#C[CH]C(C)(C)O + [H]", "bond_dissociation_enthalpy_kj_per_mol": 381}
{"substituent": "formyl", "molecule": "CC(C)(O)CC=O", "product": "CC(C)(O)[CH]C=O + [H]", "bond_dissociation_enthalpy_kj_per_mol": 386}
{"substituent": "amino", "molecule": "CC(C)(O)CN", "product": "CC(C)(O)[CH]N + [H]", "bond_dissociation_enthalpy_kj_per_mol": 391}
{"substituent": "acetyl", "molecule": "CC(=O)CC(C)(C)O", "product": "CC(=O)[CH]C(C)(C)O + [H]", "bond_dissociation_enthalpy_kj_per_mol": 392}
{"substituent": "methylthio", "molecule": "CSCC(C)(C)O", "product": "CS[CH]C(C)(C)O + [H]", "bond_dissociation_enthalpy_kj_per_mol": 394}
{"substituent": "acetamido", "molecule": "CC(=O)NCC(C)(C)O", "product": "CC(=O)N[CH]C(C)(C)O + [H]", "bond_dissociation_enthalpy_kj_per_mol": 394}
{"substituent": "hydroxy", "molecule": "CC(C)(O)CO", "product": "CC(C)(O)[CH]O + [H]", "bond_dissociation_enthalpy_kj_per_mol": 397}
{"substituent": "dimethylamino", "molecule": "CN(C)CC(C)(C)O", "product": "CN(C)[CH]C(C)(C)O + [H]", "bond_dissociation_enthalpy_kj_per_mol": 397}
{"substituent": "cyano", "molecule": "CC(C)(O)CC#N", "product": "CC(C)(O)[CH]C#N + [H]", "bond_dissociation_enthalpy_kj_per_mol": 399}
{"substituent": "mercapto", "molecule": "CC(C)(O)CS", "product": "CC(C)(O)[CH]S + [H]", "bond_dissociation_enthalpy_kj_per_mol": 401}
{"substituent": "carboxy", "molecule": "CC(C)(O)CC(=O)O", "product": "CC(C)(O)[CH]C(=O)O + [H]", "bond_dissociation_enthalpy_kj_per_mol": 402}
{"substituent": "methoxycarbonyl", "molecule": "COC(=O)CC(C)(C)O", "product": "COC(=O)[CH]C(C)(C)O + [H]", "bond_dissociation_enthalpy_kj_per_mol": 402}
{"substituent": "carbamoyl", "molecule": "CC(C)(O)CC(N)=O", "product": "CC(C)(O)[CH]C(N)=O + [H]", "bond_dissociation_enthalpy_kj_per_mol": 403}
{"substituent": "methoxy", "molecule": "COCC(C)(C)O", "product": "CO[CH]C(C)(C)O + [H]", "bond_dissociation_enthalpy_kj_per_mol": 404}
{"substituent": "tert-butyl", "molecule": "CC(C)(C)CC(C)(C)O", "product": "CC(C)(C)[CH]C(C)(C)O + [H]", "bond_dissociation_enthalpy_kj_per_mol": 410}
{"substituent": "isopropyl", "molecule": "CC(C)CC(C)(C)O", "product": "CC(C)[CH]C(C)(C)O + [H]", "bond_dissociation_enthalpy_kj_per_mol": 411}
{"substituent": "cyclopropyl", "molecule": "CC(C)(O)CC1CC1", "product": "CC(C)(O)[CH]C1CC1 + [H]", "bond_dissociation_enthalpy_kj_per_mol": 412}
{"substituent": "methyl", "molecule": "CCC(C)(C)O", "product": "C[CH]C(C)(C)O + [H]", "bond_dissociation_enthalpy_kj_per_mol": 413}
{"substituent": "ethyl", "molecule": "CCCC(C)(C)O", "product": "CC[CH]C(C)(C)O + [H]", "bond_dissociation_enthalpy_kj_per_mol": 414}
{"substituent": "nitro", "molecule": "CC(C)(O)C[N+](=O)[O-]", "product": "CC(C)(O)[CH][N+](=O)[O-] + [H]", "bond_dissociation_enthalpy_kj_per_mol": 414}
{"substituent": "benzyl", "molecule": "CC(C)(O)CCc1ccccc1", "product": "CC(C)(O)[CH]Cc1ccccc1 + [H]", "bond_dissociation_enthalpy_kj_per_mol": 416}
{"substituent": "chloro", "molecule": "CC(C)(O)CCl", "product": "CC(C)(O)[CH]Cl + [H]", "bond_dissociation_enthalpy_kj_per_mol": 417}
{"substituent": "acetoxy", "molecule": "CC(=O)OCC(C)(C)O", "product": "CC(=O)O[CH]C(C)(C)O + [H]", "bond_dissociation_enthalpy_kj_per_mol": 417}
{"substituent": "methylsulfonyl", "molecule": "CC(C)(O)CS(C)(=O)=O", "product": "CC(C)(O)[CH]S(C)(=O)=O + [H]", "bond_dissociation_enthalpy_kj_per_mol": 419}
{"substituent": "bromo", "molecule": "CC(C)(O)CBr", "product": "CC(C)(O)[CH]Br + [H]", "bond_dissociation_enthalpy_kj_per_mol": 421}
{"substituent": "aminomethyl", "molecule": "CC(C)(O)CCN", "product": "CC(C)(O)[CH]CN + [H]", "bond_dissociation_enthalpy_kj_per_mol": 422}
{"substituent": "hydroxymethyl", "molecule": "CC(C)(O)CCO", "product": "CC(C)(O)[CH]CO + [H]", "bond_dissociation_enthalpy_kj_per_mol": 422}
{"substituent": "fluoro", "molecule": "CC(C)(O)CF", "product": "CC(C)(O)[CH]F + [H]", "bond_dissociation_enthalpy_kj_per_mol": 423}
{"substituent": "H", "molecule": "CC(C)(C)O", "product": "[CH2]C(C)(C)O + [H]", "bond_dissociation_enthalpy_kj_per_mol": 429}
{"substituent": "trifluoromethyl", "molecule": "CC(C)(O)CC(F)(F)F", "product": "CC(C)(O)[CH]C(F)(F)F + [H]", "bond_dissociation_enthalpy_kj_per_mol": 430}

Proton affinity:

{"substituent": "nitro", "molecule": "O=[N+]([O-])C1COO1", "product": "O=[N+]([O-])C1CO[OH+]1", "proton_affinity_kj_per_mol": 654}
{"substituent": "cyano", "molecule": "N#CC1COO1", "product": "N#CC1CO[OH+]1", "proton_affinity_kj_per_mol": 674}
{"substituent": "trifluoromethyl", "molecule": "FC(F)(F)C1COO1", "product": "FC(F)(F)C1CO[OH+]1", "proton_affinity_kj_per_mol": 687}
{"substituent": "fluoro", "molecule": "FC1COO1", "product": "FC1CO[OH+]1", "proton_affinity_kj_per_mol": 692}
{"substituent": "chloro", "molecule": "ClC1COO1", "product": "ClC1CO[OH+]1", "proton_affinity_kj_per_mol": 707}
{"substituent": "bromo", "molecule": "BrC1COO1", "product": "BrC1CO[OH+]1", "proton_affinity_kj_per_mol": 709}
{"substituent": "difluoromethyl", "molecule": "FC(F)C1COO1", "product": "FC(F)C1CO[OH+]1", "proton_affinity_kj_per_mol": 712}
{"substituent": "cyanomethyl", "molecule": "N#CCC1COO1", "product": "N#CCC1CO[OH+]1", "proton_affinity_kj_per_mol": 723}
{"substituent": "fluoromethyl", "molecule": "FCC1COO1", "product": "FCC1CO[OH+]1", "proton_affinity_kj_per_mol": 745}
{"substituent": "ethynyl", "molecule": "C#CC1COO1", "product": "C#CC1CO[OH+]1", "proton_affinity_kj_per_mol": 746}
{"substituent": "formyl", "molecule": "O=CC1COO1", "product": "O=CC1CO[OH+]1", "proton_affinity_kj_per_mol": 749}
{"substituent": "4-nitrophenyl", "molecule": "O=[N+]([O-])c1ccc(C2COO2)cc1", "product": "O=[N+]([O-])c1ccc(C2CO[OH+]2)cc1", "proton_affinity_kj_per_mol": 750}
{"substituent": "chloromethyl", "molecule": "ClCC1COO1", "product": "ClCC1CO[OH+]1", "proton_affinity_kj_per_mol": 751}
{"substituent": "methoxycarbonyl", "molecule": "COC(=O)C1COO1", "product": "COC(=O)C1CO[OH+]1", "proton_affinity_kj_per_mol": 753}
{"substituent": "silyl", "molecule": "[SiH3]C1COO1", "product": "[SiH3]C1CO[OH+]1", "proton_affinity_kj_per_mol": 754}
{"substituent": "carboxy", "molecule": "O=C(O)C1COO1", "product": "O=C(O)C1CO[OH+]1", "proton_affinity_kj_per_mol": 754}
{"substituent": "4-cyanophenyl", "molecule": "N#Cc1ccc(C2COO2)cc1", "product": "N#Cc1ccc(C2CO[OH+]2)cc1", "proton_affinity_kj_per_mol": 755}
{"substituent": "4-pyridyl", "molecule": "c1cc(C2COO2)ccn1", "product": "c1cc(C2CO[OH+]2)ccn1", "proton_affinity_kj_per_mol": 756}
{"substituent": "dihydroxyboryl", "molecule": "OB(O)C1COO1", "product": "OB(O)C1CO[OH+]1", "proton_affinity_kj_per_mol": 760}
{"substituent": "methyl", "molecule": "CC1COO1", "product": "CC1CO[OH+]1", "proton_affinity_kj_per_mol": 761}
{"substituent": "4-(trifluoromethyl)phenyl", "molecule": "FC(F)(F)c1ccc(C2COO2)cc1", "product": "FC(F)(F)c1ccc(C2CO[OH+]2)cc1", "proton_affinity_kj_per_mol": 764}
{"substituent": "ethyl", "molecule": "CCC1COO1", "product": "CCC1CO[OH+]1", "proton_affinity_kj_per_mol": 769}
{"substituent": "vinyl", "molecule": "C=CC1COO1", "product": "C=CC1CO[OH+]1", "proton_affinity_kj_per_mol": 771}
{"substituent": "isopropyl", "molecule": "CC(C)C1COO1", "product": "CC(C)C1CO[OH+]1", "proton_affinity_kj_per_mol": 774}
{"substituent": "propargyl", "molecule": "C#CCC1COO1", "product": "C#CCC1CO[OH+]1", "proton_affinity_kj_per_mol": 775}
{"substituent": "propynyl", "molecule": "CC#CC1COO1", "product": "CC#CC1CO[OH+]1", "proton_affinity_kj_per_mol": 775}
{"substituent": "isopropenyl", "molecule": "C=C(C)C1COO1", "product": "C=C(C)C1CO[OH+]1", "proton_affinity_kj_per_mol": 776}
{"substituent": "cyclobutyl", "molecule": "C1CC(C2COO2)C1", "product": "C1CC(C2CO[OH+]2)C1", "proton_affinity_kj_per_mol": 778}
{"substituent": "hydroxymethyl", "molecule": "OCC1COO1", "product": "OCC1CO[OH+]1", "proton_affinity_kj_per_mol": 778}
{"substituent": "tert-butyl", "molecule": "CC(C)(C)C1COO1", "product": "CC(C)(C)C1CO[OH+]1", "proton_affinity_kj_per_mol": 780}
{"substituent": "allyl", "molecule": "C=CCC1COO1", "product": "C=CCC1CO[OH+]1", "proton_affinity_kj_per_mol": 787}
{"substituent": "trimethylsilyl", "molecule": "C[Si](C)(C)C1COO1", "product": "C[Si](C)(C)C1CO[OH+]1", "proton_affinity_kj_per_mol": 792}
{"substituent": "methoxymethyl", "molecule": "COCC1COO1", "product": "COCC1CO[OH+]1", "proton_affinity_kj_per_mol": 800}
{"substituent": "benzyl", "molecule": "c1ccc(CC2COO2)cc1", "product": "c1ccc(CC2CO[OH+]2)cc1", "proton_affinity_kj_per_mol": 801}
{"substituent": "2-hydroxyethyl", "molecule": "OCCC1COO1", "product": "OCCC1CO[OH+]1", "proton_affinity_kj_per_mol": 838}